Computed geometry and vibrations (gas phase, Å, at the energy minimum)

**CC(=O)N/C=C/C=C\C=O, C7H9NO2**

Vibrational wavenumbers, cm⁻¹: 8, 51, 77, 79, 133, 170, 186, 279, 299, 337, 451, 464, 506, 549, 621, 645, 758, 840, 890, 938, 973, 982, 1009, 1020, 1033, 1058, 1141, 1218, 1241, 1251, 1298, 1319, 1406, 1426, 1453, 1478, 1496, 1525, 1633, 1680, 1735, 1775, 2941, 3058, 3136, 3146, 3162, 3186, 3205, 3212, 3639
Zero-point energy: 94.5 kcal/mol
Entropy at 298.15 K (vibrations below 60 cm^-1 counted as 60): 438.4 J/(mol K)
Rotational constants (GHz): 4.033, 0.463, 0.417

19
CC(=O)N/C=C/C=C\C=O
H -1.75 0.44 -0.17
H 3.57 -2.44 -0.43
H -3.38 1.97 -0.07
C 2.51 -2.26 -0.56
N -1.04 1.01 0.25
C -2.85 2.59 0.66
H 2.68 -0.39 0.36
H -2.94 3.63 0.38
C 0.62 -0.67 -0.19
C 1.77 -3.33 -1.22
H -3.30 2.45 1.64
H 2.38 -4.20 -1.51
O -0.57 2.99 1.26
H 0.96 1.21 0.76
C -1.38 2.25 0.76
O 0.57 -3.33 -1.45
C 1.99 -1.09 -0.11
H -0.10 -1.33 -0.65
C 0.26 0.53 0.30

**CC(=O)N/C=C\C=C/C=O, C7H9NO2**

Vibrational wavenumbers, cm⁻¹: 20, 30, 56, 87, 124, 151, 178, 238, 319, 391, 445, 446, 544, 555, 608, 632, 738, 774, 811, 957, 981, 999, 1001, 1010, 1012, 1058, 1118, 1192, 1251, 1260, 1292, 1373, 1406, 1425, 1467, 1479, 1496, 1511, 1638, 1689, 1732, 1780, 2965, 3057, 3134, 3141, 3163, 3194, 3215, 3233, 3659
Zero-point energy: 94.4 kcal/mol
Entropy at 298.15 K (vibrations below 60 cm^-1 counted as 60): 441.4 J/(mol K)
Rotational constants (GHz): 5.695, 0.405, 0.379

19
CC(=O)N/C=C\C=C/C=O
H 1.92 -0.56 -4.06
H 0.29 -0.06 -3.55
C -1.68 1.09 3.47
C -1.95 1.10 2.03
O -2.47 1.53 4.29
C 0.97 -0.44 0.30
C -1.11 0.63 1.09
N 0.69 -0.39 -1.05
C 0.18 0.02 1.29
H 1.93 -0.89 0.51
C 1.56 -0.89 -2.00
H 0.69 -1.78 -3.72
H -2.90 1.54 1.75
H 0.56 -0.09 2.29
O 2.62 -1.39 -1.70
C 1.07 -0.80 -3.42
H -0.17 0.01 -1.37
H -0.73 0.66 3.80
H -1.46 0.71 0.06

**CC(=O)N/C=C\C=C\C=O, C7H9NO2**

Vibrational wavenumbers, cm⁻¹: 19, 47, 68, 77, 118, 178, 184, 242, 274, 389, 455, 457, 520, 549, 607, 628, 691, 790, 857, 974, 976, 1001, 1002, 1018, 1058, 1069, 1143, 1193, 1244, 1259, 1291, 1337, 1402, 1408, 1434, 1476, 1496, 1514, 1655, 1690, 1744, 1780, 2907, 3057, 3125, 3134, 3164, 3187, 3197, 3231, 3658
Zero-point energy: 94.3 kcal/mol
Entropy at 298.15 K (vibrations below 60 cm^-1 counted as 60): 442.3 J/(mol K)
Rotational constants (GHz): 4.224, 0.411, 0.375

19
CC(=O)N/C=C\C=C\C=O
H -0.59 -0.61 -0.73
C 0.73 1.24 0.68
H -3.11 -0.68 -2.47
C 0.97 0.02 1.40
N -0.65 0.33 -1.09
H -1.61 -1.62 -2.44
H 0.52 -0.90 1.04
H 1.18 2.15 1.07
C -1.40 0.54 -2.24
O -1.51 1.63 -2.74
H -2.04 -0.65 -3.87
H 1.37 -2.22 2.69
H 2.21 0.78 2.96
C 1.72 -0.08 2.52
O 2.55 -1.55 4.18
C 1.89 -1.37 3.18
H -0.14 2.31 -0.93
C -2.07 -0.69 -2.78
C -0.00 1.36 -0.44

**CC(C)/C=C/C=C/C=O, C8H12O**

Vibrational wavenumbers, cm⁻¹: 43, 84, 89, 130, 208, 222, 227, 264, 276, 315, 399, 426, 464, 539, 603, 820, 865, 892, 933, 966, 969, 977, 1009, 1032, 1132, 1133, 1137, 1194, 1205, 1241, 1296, 1318, 1328, 1346, 1381, 1402, 1420, 1422, 1494, 1497, 1509, 1517, 1652, 1699, 1742, 2917, 3031, 3032, 3039, 3104, 3109, 3118, 3120, 3122, 3134, 3154, 3184
Zero-point energy: 112.8 kcal/mol
Entropy at 298.15 K (vibrations below 60 cm^-1 counted as 60): 421.7 J/(mol K)
Rotational constants (GHz): 6.486, 0.457, 0.445

21
CC(C)/C=C/C=C/C=O
H -2.01 -0.13 2.49
H -2.39 -1.31 1.23
H 0.99 -0.23 -3.44
H 0.44 0.27 3.16
H 1.72 -0.63 2.36
H 0.07 1.92 -1.43
O 1.12 1.81 -5.12
H -0.40 1.09 0.79
C 0.72 0.74 -3.04
C -1.70 -1.07 2.04
C 0.33 0.91 -1.76
C 0.78 1.88 -3.96
C -0.15 0.07 0.49
H -1.79 -1.85 2.80
C -0.26 -0.98 1.54
H 0.61 -1.45 3.46
C 0.69 -0.68 2.70
C 0.24 -0.14 -0.78
H 0.49 -1.15 -1.10
H 0.02 -1.94 1.09
H 0.49 2.85 -3.51

**CC(C)/C=C/C=C\C=O, C8H12O**

Vibrational wavenumbers, cm⁻¹: 34, 93, 108, 120, 172, 212, 227, 269, 305, 332, 405, 429, 477, 511, 682, 781, 866, 877, 933, 967, 973, 980, 1006, 1023, 1030, 1133, 1139, 1193, 1209, 1248, 1280, 1331, 1346, 1364, 1402, 1406, 1420, 1457, 1494, 1497, 1509, 1517, 1635, 1696, 1732, 2963, 3031, 3032, 3038, 3104, 3109, 3118, 3120, 3122, 3149, 3175, 3193
Zero-point energy: 112.9 kcal/mol
Entropy at 298.15 K (vibrations below 60 cm^-1 counted as 60): 420.8 J/(mol K)
Rotational constants (GHz): 4.523, 0.516, 0.514

21
CC(C)/C=C/C=C\C=O
H 1.29 2.16 -0.82
C -2.01 3.13 -1.15
H 0.39 -3.64 0.02
H 0.30 -2.53 -1.36
H 1.66 -0.03 -0.00
O -2.65 4.09 -1.51
H -1.33 0.59 -0.21
C 0.70 -1.77 2.00
H 1.78 -2.63 -0.40
H 0.41 -2.75 2.38
H 0.32 -1.01 2.68
H 1.79 -1.72 2.01
C 0.18 -1.56 0.58
C 0.59 -0.21 0.07
H -0.92 -1.59 0.60
C -0.26 0.76 -0.29
H -2.53 2.22 -0.81
H -0.07 4.01 -1.50
C -0.54 3.10 -1.16
C 0.21 2.05 -0.77
C 0.69 -2.66 -0.35

**CC(C)/C=C\C=C\C=O, C8H12O**

Vibrational wavenumbers, cm⁻¹: 24, 84, 89, 133, 216, 216, 229, 252, 319, 328, 393, 428, 526, 536, 674, 782, 842, 870, 932, 948, 976, 983, 1011, 1028, 1079, 1133, 1142, 1190, 1197, 1247, 1288, 1315, 1340, 1355, 1402, 1408, 1419, 1452, 1494, 1497, 1509, 1517, 1642, 1692, 1741, 2918, 3031, 3032, 3063, 3104, 3111, 3119, 3121, 3130, 3158, 3167, 3182
Zero-point energy: 113.0 kcal/mol
Entropy at 298.15 K (vibrations below 60 cm^-1 counted as 60): 420.2 J/(mol K)
Rotational constants (GHz): 4.219, 0.535, 0.528

21
CC(C)/C=C\C=C\C=O
C -1.46 2.35 1.21
O -1.35 4.36 2.46
H 1.23 -0.15 -2.45
H 0.84 -1.87 -2.56
H 0.49 -3.23 -0.39
C 1.00 -2.43 0.15
H 0.31 1.31 0.86
H 1.28 -0.32 0.03
C 1.35 -1.11 -1.96
H -1.28 -1.53 -1.15
H -2.54 2.43 1.08
H 0.31 3.28 2.06
H -2.43 0.30 -0.21
C -0.70 -0.80 -0.60
H 0.62 -2.42 1.17
C -1.36 0.24 -0.07
H 2.06 -2.67 0.18
H 2.41 -1.36 -1.93
C -0.79 3.40 1.96
C 0.77 -1.09 -0.54
C -0.76 1.32 0.69